Conformers of FC(F)[C@H]1CCN[C@@H]2CC[C@H](OC(F)(F)F)[C@@H]21, calculated (isolated molecules, atoms numbered as in the SMILES, hydrogens last, ±0.4 kJ/mol):

conformer: shape, energy above the lowest (kJ/mol)
1: F1-C2-C4-C5 -69°; C10-C11-O12-C13 93°; C11-O12-C13-F14 66°; C2 on C4 axial; C9 on C8 equatorial; C11 on C17 axial, 0.00
2: F1-C2-C4-C5 56°; C10-C11-O12-C13 93°; C11-O12-C13-F14 -55°; C2 on C4 axial; C9 on C8 equatorial; C11 on C17 axial, 2.84
3: F1-C2-C4-C5 -61°; C10-C11-O12-C13 100°; C11-O12-C13-F14 -176°, 4.09
4: F1-C2-C4-C5 55°; C10-C11-O12-C13 143°; C11-O12-C13-F14 55°; C2 on C4 equatorial; C9 on C8 axial; C11 on C17 equatorial, 7.52
5: F1-C2-C4-C5 56°; C10-C11-O12-C13 85°; C11-O12-C13-F14 180°; C2 on C4 equatorial; C9 on C8 axial; C11 on C17 equatorial, 7.65